**Conformers of O=C(O)c1cccc2cc[nH]c12 (computed, isolated molecules, atoms numbered as in the SMILES, hydrogens last, from a machine-learned potential, ±0.4 kJ/mol)**

conformer	shape	relative energy (kJ/mol)
1	O1-C2-O3-H13 0°; O1-C2-C4-C5 -180°; hydrogen bond N11-H···O1 2.18 Å	0.0
2	O1-C2-O3-H13 0°; O1-C2-C4-C5 0°	8.8
3	O1-C2-O3-H13 179°; O1-C2-C4-C5 179°; hydrogen bond N11-H···O1 2.12 Å	21.0